# Reaction thermochemistry, computed (isolated molecules, 298.15 K, machine-learned potential, ±2 kJ/mol)

reaction: ΔH (kJ/mol)
OB(O)CCCBr + methane (C) = bromomethane (CBr) + CCCB(O)O: 23
OB(O)CCCBr + hydrogen chloride (Cl) = OB(O)CCCCl + hydrogen bromide (Br): 9
OB(O)CCCBr + chlorine (ClCl) = OB(O)C(Cl)CCBr + hydrogen chloride (Cl): -125
OB(O)CCCBr = C=CCB(O)O + hydrogen bromide (Br): 66
OB(O)CCCBr + chlorine (ClCl) = OB(O)CCC(Cl)Br + hydrogen chloride (Cl): -113
OB(O)CCCBr + methane (C) = CCB(O)O + bromoethane (CCBr): 16